# Reaction thermochemistry (calculated, gas phase, 298.15 K, machine-learned potential, ±0.6 kcal/mol)

reaction,reaction enthalpy (kcal/mol),ΔG (kcal/mol)
N#CC1CC(CO)OC1=O + C (methane) -> CC1CC(C#N)C(=O)O1 + CO (methanol),5.8,3.7
N#CC1CC(Cc2ccccc2)OC1=O + ClCl (chlorine) -> N#CC1C(=O)OC(Cc2ccccc2)C1Cl + Cl (hydrogen chloride),-25.4,-25.0
N#CC1CC(N)C(=O)O1 + ClCl (chlorine) -> N#CC1(Cl)CC(N)C(=O)O1 + Cl (hydrogen chloride),-26.3,-25.7
N#CC1CC(N)OC1=O + ClCl (chlorine) -> N#CC1CC(N)(Cl)OC1=O + Cl (hydrogen chloride),-30.0,-29.4